Calculated acidities of COCC=NCO (isolated molecules, 298.15 K, from a machine-learned potential, ±0.4 kcal/mol)

ion formed   atom  deprotonation enthalpy (kcal/mol)
COCC=NC[O-]  O     362.6